Reaction energies (computed, gas phase, 298.15 K, machine-learned potential, ±0.4 kcal/mol)

{"reaction": "OC(S)S + chlorine (ClCl) = OC(S)(S)Cl + hydrogen chloride (Cl)", "delta_h_kcal_per_mol": -26.8}